# Binding of pairs of molecules, calculated (isolated molecules, best geometry found, against the relaxed molecules far apart, ±0.1 kcal/mol)

pair                               binding energy (kcal/mol)
N=C(O)CN with Cc1ccccc1 (toluene)  6.1